**Calculated effects of one substituent (isolated molecules, 298.15 K, ±2 kJ/mol)**

**Bond dissociation enthalpy**

substituent,molecule,product,bond dissociation enthalpy (kJ/mol)
dimethylamino,CN(C)CC(O)CCO,CN(C)[CH]C(O)CCO + [H],394
amino,NCC(O)CCO,N[CH]C(O)CCO + [H],395
methoxycarbonyl,COC(=O)CC(O)CCO,COC(=O)[CH]C(O)CCO + [H],404
cyclobutyl,OCCC(O)CC1CCC1,OCCC(O)[CH]C1CCC1 + [H],412
acetoxy,CC(=O)OCC(O)CCO,CC(=O)O[CH]C(O)CCO + [H],418
bromo,OCCC(O)CBr,OCCC(O)[CH]Br + [H],421
H,CC(O)CCO,[CH2]C(O)CCO + [H],430

substituent,molecule,product,bond dissociation enthalpy (kJ/mol)
vinyl,C=CCOCOCS,[CH2]C=C + [O]COCS,291
4-cyanophenyl,N#Cc1ccc(COCOCS)cc1,[CH2]c1ccc(C#N)cc1 + [O]COCS,298
mercapto,SCOCOCS,[CH2]S + [O]COCS,330
H,COCOCS,[CH3] + [O]COCS,347
difluoromethyl,FC(F)COCOCS,[CH2]C(F)F + [O]COCS,354
nitro,O=[N+]([O-])COCOCS,[CH2][N+](=O)[O-] + [O]COCS,357

**Proton affinity**

substituent,molecule,product,proton affinity (kJ/mol)
difluoromethyl,O=C(O)C(NF)C(F)F,OC(=[OH+])C(NF)C(F)F,773
H,O=C(O)CNF,OC(=[OH+])CNF,795
methoxy,COC(NF)C(=O)O,COC(NF)C(O)=[OH+],810
cyclobutyl,O=C(O)C(NF)C1CCC1,OC(=[OH+])C(NF)C1CCC1,824
phenyl,O=C(O)C(NF)c1ccccc1,OC(=[OH+])C(NF)c1ccccc1,825
dihydroxyboryl,O=C(O)C(NF)B(O)O,OB(O)C(NF)C(O)=[OH+],825